Electron affinities of radicals (computed, gas phase, 298.15 K, from a machine-learned potential, ±0.6 kcal/mol):

| radical | anion | electron affinity (kcal/mol) |
| --- | --- | --- |
| COC(=O)c1ccc2c(c1)[N]C(Br)=N2 | COC(=O)c1ccc2nc(Br)[n-]c2c1 | 88.0 |